**Geometry of O=[N+]([O-])CCBr, C2H4BrNO2, calculated (isolated molecules, Å, at the energy minimum)**

Rotational constants (GHz): 4.962, 1.206, 1.158

10
O=[N+]([O-])CCBr
O 1.13 1.47 -0.69
N 0.65 0.44 -1.13
O 1.00 -0.13 -2.15
C -0.50 -0.16 -0.38
C -0.28 -0.10 1.10
Br 1.19 -1.24 1.63
H -1.37 0.45 -0.66
H -0.62 -1.17 -0.76
H -1.16 -0.47 1.62
H -0.04 0.90 1.43